Bonds broken and formed (calculated, isolated molecules, 298.15 K, bond dissociation enthalpies in kcal/mol, ±0.5 kcal/mol)

CC(=O)CC(C)(C)S + hydrogen peroxide, OO → acetic acid, CC(=O)O + CC(C)(S)CO: ΔH -72.2 kcal/mol
  broken: C-C in CC(=O)CC(C)(C)S 82.3, O-O in hydrogen peroxide, OO 50.1
  formed: C-O in acetic acid, CC(=O)O 109.3, C-O in CC(C)(S)CO 95.3

COCC(=N)P(C)C + hydrogen fluoride, F → CP(C)C(=N)CF + methanol, CO: ΔH 5.6 kcal/mol
  broken: C-O in COCC(=N)P(C)C 76.8, F-H in hydrogen fluoride, F 136.3
  formed: C-F in CP(C)C(=N)CF 102.8, O-H in methanol, CO 104.7

CSc1c[nH]c(O)n1 + hydrogen, [H][H] → CSc1c[nH]cn1 + water, O: ΔH -11.9 kcal/mol
  broken: C-O in CSc1c[nH]c(O)n1 119.0, H-H in hydrogen, [H][H] 104.1
  formed: C-H in CSc1c[nH]cn1 116.4, O-H in water, O 118.6

COc1cnc(S)cn1 + chlorine, ClCl → COc1ncc(S)nc1Cl + hydrogen chloride, Cl: ΔH -28.8 kcal/mol
  broken: C-H in COc1cnc(S)cn1 108.2, Cl-Cl in chlorine, ClCl 57.8
  formed: C-Cl in COc1ncc(S)nc1Cl 91.8, H-Cl in hydrogen chloride, Cl 103.0